Computed conformers of C#Cc1cccc(CNC(C)=O)c1 (gas phase, atoms numbered as in the SMILES, hydrogens last, machine-learned potential, ±0.4 kJ/mol):

{"conformer": "1", "shape": "C6-C7-C8-N9 72°; C7-C8-N9-C10 -93°; C8-N9-C10-C11 177°", "delta_e_kj_per_mol": 0.0}
{"conformer": "2", "shape": "C6-C7-C8-N9 76°; C7-C8-N9-C10 -90°; C8-N9-C10-C11 175°", "delta_e_kj_per_mol": 0.0}
{"conformer": "3", "shape": "C6-C7-C8-N9 -105°; C7-C8-N9-C10 -91°; C8-N9-C10-C11 175°", "delta_e_kj_per_mol": 1.4}
{"conformer": "4", "shape": "C6-C7-C8-N9 -82°; C7-C8-N9-C10 169°; C8-N9-C10-C11 177°", "delta_e_kj_per_mol": 4.3}
{"conformer": "5", "shape": "C6-C7-C8-N9 -98°; C7-C8-N9-C10 -173°; C8-N9-C10-C11 -177°", "delta_e_kj_per_mol": 4.5}